Reaction enthalpies from bond strengths (calculated, gas phase, 298.15 K, bond dissociation enthalpies in kJ/mol, from a machine-learned potential, ±1.9 kJ/mol):

BrCc1nc[nH]n1 + [H][H] -> CBr + c1nc[nH]n1; broken C-C in BrCc1nc[nH]n1 458.3, H-H in [H][H] 435.4; formed C-H in CBr 420.9, C-H in c1nc[nH]n1 497.7; ΔH 893.7 - 918.6 = -24.9 kJ/mol

BrCc1ncns1 + Cl -> Clc1ncns1 + CBr; broken C-C in BrCc1ncns1 428.1, Cl-H in Cl 431.1; formed C-Cl in Clc1ncns1 392.8, C-H in CBr 420.9; ΔH 859.2 - 813.7 = 45.5 kJ/mol

BrCc1nnn[nH]1 + C -> CCBr + c1nnn[nH]1; broken C-C in BrCc1nnn[nH]1 465.5, C-H in C 438.0; formed C-C in CCBr 377.6, C-H in c1nnn[nH]1 507.1; ΔH 903.5 - 884.7 = 18.8 kJ/mol